**Calculated bond lengths and angles (isolated molecules, atoms numbered as in the SMILES, hydrogens last)**

c1ccc2cc(CNc3ccncn3)ccc2c1:

bond	length (Å)
C1:C2	1.412
C2:C3	1.372
C3:C4	1.416
C4:C5	1.419
C5:C6	1.369
C6-C7	1.514
C7-N8	1.438
N8-C9	1.356
C9:C10	1.404
C10:C11	1.379
C11:N12	1.341
N12:C13	1.330
C13:N14	1.330
C6:C15	1.418
C15:C16	1.369
C16:C17	1.418
C17:C18	1.416
C18:C1	1.371
C17:C4	1.418
N14:C9	1.340

angle	value (degrees)
C2-C1-C18	120.2
C1-C2-C3	120.3
C2-C3-C4	120.6
C3-C4-C5	121.7
C3-C4-C17	119.0
C5-C4-C17	119.3
C4-C5-C6	121.0
C5-C6-C7	122.5
C5-C6-C15	119.5
C7-C6-C15	118.0
C6-C7-N8	115.2
C7-N8-C9	124.2
N8-C9-C10	122.9
N8-C9-N14	116.0

C=C/C=C(/C(=O)O)C(=O)CCO:

bond	length (Å)
C1=C2	1.340
C2-C3	1.448
C3=C4	1.351
C4-C5	1.479
C5=O6	1.208
C5-O7	1.348
C4-C8	1.501
C8=O9	1.217
C8-C10	1.508
C10-C11	1.517
C11-O12	1.415

angle	value (degrees)
C1-C2-C3	120.7
C2-C3-C4	126.6
C3-C4-C5	120.5
C3-C4-C8	121.8
C5-C4-C8	117.7
C4-C5-O6	124.4
C4-C5-O7	113.6
O6-C5-O7	121.9
C4-C8-O9	119.9
C4-C8-C10	118.3
O9-C8-C10	121.8
C8-C10-C11	112.4
C10-C11-O12	112.5

CN(C)CNC(=O)[C@H](N)c1ccc([N+](=O)[O-])cc1:

bond	length (Å)
C1-N2	1.453
N2-C3	1.456
N2-C4	1.452
C4-N5	1.440
N5-C6	1.350
C6=O7	1.218
C6-C8	1.536
C8-N9	1.458
C8-C10	1.514
C10:C11	1.397
C11:C12	1.386
C12:C13	1.387
C13-N14	1.468
N14=O15	1.222
N14-O16	1.222
C13:C17	1.384
C17:C18	1.390
C18:C10	1.394

angle	value (degrees)
C1-N2-C3	110.2
C1-N2-C4	109.6
C3-N2-C4	111.1
N2-C4-N5	111.0
C4-N5-C6	122.8
N5-C6-O7	125.2
N5-C6-C8	114.4
O7-C6-C8	120.3
C6-C8-N9	111.4
C6-C8-C10	106.3
N9-C8-C10	111.2
C8-C10-C11	118.9
C8-C10-C18	121.5
C11-C10-C18	119.6

CCO[C@H]1SCC[C@]1(C(=O)Oc1ccno1)C(=O)[C@@H]1CC1(C)C:

bond	length (Å)
C1-C2	1.508
C2-O3	1.422
O3-C4	1.401
C4-S5	1.819
S5-C6	1.830
C6-C7	1.526
C7-C8	1.526
C8-C9	1.515
C9=O10	1.192
C9-O11	1.375
O11-C12	1.347
C12:C13	1.356
C13:C14	1.420
C14:N15	1.306
N15:O16	1.402
C8-C17	1.555
C17=O18	1.212
C17-C19	1.475
C19-C20	1.514
C20-C21	1.486
C21-C22	1.508
C21-C23	1.507
C8-C4	1.532
O16:C12	1.333
C21-C19	1.537

angle	value (degrees)
C1-C2-O3	107.9
C2-O3-C4	113.3
O3-C4-S5	114.5
O3-C4-C8	106.6
S5-C4-C8	104.3
C4-S5-C6	93.9
S5-C6-C7	106.9
C6-C7-C8	106.9
C7-C8-C9	110.5
C7-C8-C17	110.2
C7-C8-C4	105.0
C9-C8-C17	109.2
C9-C8-C4	110.2
C17-C8-C4	111.7

CCO[C@H]1SCC[C@@]1(C(=O)Oc1ccno1)C(=O)[C@@H]1CC1(C)C:

bond	length (Å)
C1-C2	1.508
C2-O3	1.421
O3-C4	1.400
C4-S5	1.828
S5-C6	1.827
C6-C7	1.521
C7-C8	1.526
C8-C9	1.516
C9=O10	1.195
C9-O11	1.371
O11-C12	1.349
C12:C13	1.357
C13:C14	1.420
C14:N15	1.306
N15:O16	1.400
C8-C17	1.550
C17=O18	1.208
C17-C19	1.476
C19-C20	1.507
C20-C21	1.490
C21-C22	1.508
C21-C23	1.507
C8-C4	1.532
O16:C12	1.332
C21-C19	1.536

angle	value (degrees)
C1-C2-O3	108.0
C2-O3-C4	113.1
O3-C4-S5	114.3
O3-C4-C8	106.5
S5-C4-C8	105.4
C4-S5-C6	94.3
S5-C6-C7	106.4
C6-C7-C8	106.7
C7-C8-C9	113.7
C7-C8-C17	111.6
C7-C8-C4	105.6
C9-C8-C17	106.1
C9-C8-C4	109.1
C17-C8-C4	110.8

NC(=O)N1CC[C@H](B(O)O)[C@@H]2[C@H]1[C@H]1CCC[C@@]21/C=N/O:

bond	length (Å)
N1-C2	1.383
C2=O3	1.221
C2-N4	1.370
N4-C5	1.466
C5-C6	1.518
C6-C7	1.527
C7-B8	1.585
B8-O9	1.367
B8-O10	1.357
C7-C11	1.533
C11-C12	1.556
C12-C13	1.542
C13-C14	1.529
C14-C15	1.530
C15-C16	1.531
C16-C17	1.547
C17-C18	1.494
C18=N19	1.273
N19-O20	1.401
C12-N4	1.453
C17-C13	1.559
C17-C11	1.570

angle	value (degrees)
N1-C2-O3	121.6
N1-C2-N4	115.5
O3-C2-N4	122.9
C2-N4-C5	119.9
C2-N4-C12	114.9
C5-N4-C12	120.6
N4-C5-C6	111.7
C5-C6-C7	110.3
C6-C7-B8	113.8
C6-C7-C11	105.9
B8-C7-C11	110.6
C7-B8-O9	118.2
C7-B8-O10	123.2
O9-B8-O10	118.6